Bonds broken and formed (computed, isolated molecules, 298.15 K, bond dissociation enthalpies in kJ/mol, ±2 kJ/mol)

CC(=O)NC=CC=NB(O)O + N → CC(=O)NC=CN + C=NB(O)O
Broken: C-C in CC(=O)NC=CC=NB(O)O 453, N-H in N 449
Formed: C-N in CC(=O)NC=CN 430, C-H in C=NB(O)O 386
ΔH = 902 - 816 = 86 kJ/mol